**Computed conformers (isolated molecules, atoms numbered as in the SMILES, hydrogens last, from a machine-learned potential, ±0.1 kcal/mol)**

**NC(=O)C/C=C\c1cccc(Br)c1**

conformer: shape | ΔE (kcal/mol)
- 1: H14-N1-C2-O3 -5°; N1-C2-C4-C5 -21°; C2-C4-C5-C6 105°; C5-C6-C7-C8 141° | 0.00
- 2: H14-N1-C2-O3 5°; N1-C2-C4-C5 -120°; C2-C4-C5-C6 -107°; C5-C6-C7-C8 45° | 0.17
- 3: H14-N1-C2-O3 0°; N1-C2-C4-C5 126°; C2-C4-C5-C6 -113°; C5-C6-C7-C8 -134° | 0.24
- 4: H14-N1-C2-O3 6°; N1-C2-C4-C5 -134°; C2-C4-C5-C6 -104°; C5-C6-C7-C8 -136° | 0.35

**CC(=O)C[C@H](CO)CC(F)(F)F**

- 1: C1-C2-C4-C5 153°; C2-C4-C5-C6 74°; C4-C5-C6-O7 -83°; C5-C6-O7-H21 48°; C4-C5-C8-C9 -56°; hydrogen bond O7-H···O3 1.85 Å | 0.00
- 2: C1-C2-C4-C5 -94°; C2-C4-C5-C6 -47°; C4-C5-C6-O7 -53°; C5-C6-O7-H21 79°; C4-C5-C8-C9 -60°; hydrogen bond O7-H···O3 2.09 Å | 0.81
- 3: C1-C2-C4-C5 178°; C2-C4-C5-C6 -83°; C4-C5-C6-O7 46°; C5-C6-O7-H21 45°; C4-C5-C8-C9 -81°; hydrogen bond O7-H···O3 2.12 Å | 1.23
- 4: C1-C2-C4-C5 -94°; C2-C4-C5-C6 -50°; C4-C5-C6-O7 -51°; C5-C6-O7-H21 80°; C4-C5-C8-C9 -151°; hydrogen bond O7-H···O3 2.11 Å | 1.24
- 5: C1-C2-C4-C5 161°; C2-C4-C5-C6 72°; C4-C5-C6-O7 169°; C5-C6-O7-H21 170°; C4-C5-C8-C9 -57° | 1.68

**C=CO[C@H](Cl)/C=C/C#CC**

- 1: C1-C2-O3-C4 7°; C2-O3-C4-Cl5 -77°; O3-C4-C6-C7 -2° | 0.00
- 2: C1-C2-O3-C4 173°; C2-O3-C4-Cl5 -71°; O3-C4-C6-C7 -1° | 0.64
- 3: C1-C2-O3-C4 180°; C2-O3-C4-Cl5 -71°; O3-C4-C6-C7 -128° | 0.78
- 4: C1-C2-O3-C4 6°; C2-O3-C4-Cl5 -76°; O3-C4-C6-C7 131° | 1.04
- 5: C1-C2-O3-C4 173°; C2-O3-C4-Cl5 60°; O3-C4-C6-C7 -12° | 1.60

**C=CO[C@H](Cl)/C=C\C#CC**

- 1: C1-C2-O3-C4 7°; C2-O3-C4-Cl5 -77°; O3-C4-C6-C7 -131° | 0.00
- 2: C1-C2-O3-C4 174°; C2-O3-C4-Cl5 -72°; O3-C4-C6-C7 -135° | 0.74
- 3: C1-C2-O3-C4 174°; C2-O3-C4-Cl5 -71°; O3-C4-C6-C7 -136° | 0.74
- 4: C1-C2-O3-C4 -4°; C2-O3-C4-Cl5 -158°; O3-C4-C6-C7 -132° | 1.68
- 5: C1-C2-O3-C4 155°; C2-O3-C4-Cl5 65°; O3-C4-C6-C7 -124° | 2.11

**CC#CCC(=S)c1ccc(Cl)cc1**

- 1: C3-C4-C5-S6 116°; C4-C5-C7-C8 -7° | 0.00
- 2: C3-C4-C5-S6 -118°; C4-C5-C7-C8 -171° | 0.00
- 3: C3-C4-C5-S6 119°; C4-C5-C7-C8 -10° | 0.02
- 4: C3-C4-C5-S6 -118°; C4-C5-C7-C8 -172° | 0.03

**CC[C@]1(C)[C@H](C#N)[C@H](NC(C)=O)CS[C@]1(O)N(C)CO**

- 1: C1-C2-C3-C4 45°; C5-C8-N9-C10 74°; C8-N9-C10-C11 -175°; S14-C15-O16-H37 -74°; S14-C15-N17-C18 177°; C2 on C3 equatorial; C4 on C3 axial; C6 on C5 axial; N9 on C8 equatorial; O16 on C15 equatorial; N17 on C15 axial; hydrogen bond O16-H···O20 1.97 Å | 0.00
- 2: C1-C2-C3-C4 65°; C5-C8-N9-C10 125°; C8-N9-C10-C11 180°; S14-C15-O16-H37 -61°; S14-C15-N17-C18 163°; C2 on C3 axial; C4 on C3 equatorial; C6 on C5 equatorial; N9 on C8 axial; O16 on C15 axial; N17 on C15 equatorial | 2.06
- 3: C1-C2-C3-C4 -48°; C5-C8-N9-C10 155°; C8-N9-C10-C11 172°; S14-C15-O16-H37 55°; S14-C15-N17-C18 5°; C2 on C3 equatorial; C4 on C3 axial; C6 on C5 axial; N9 on C8 equatorial; O16 on C15 equatorial; N17 on C15 axial; hydrogen bond O20-H···O16 2.13 Å | 2.21
- 4: C1-C2-C3-C4 -33°; C5-C8-N9-C10 125°; C8-N9-C10-C11 -179°; S14-C15-O16-H37 -51°; S14-C15-N17-C18 -11°; C2 on C3 axial; C4 on C3 equatorial; C6 on C5 equatorial; N9 on C8 axial; O16 on C15 axial; N17 on C15 equatorial | 3.31
- 5: C1-C2-C3-C4 -33°; C5-C8-N9-C10 153°; C8-N9-C10-C11 177°; S14-C15-O16-H37 -157°; S14-C15-N17-C18 -33°; C2 on C3 axial; C4 on C3 equatorial; C6 on C5 equatorial; N9 on C8 axial; O16 on C15 axial; N17 on C15 equatorial; hydrogen bond O16-H···O20 1.89 Å | 3.52